# Proton affinities of CC(=O)c1ccc2cc(C3CC3)oc2c1, calculated (isolated molecules, 298.15 K, ±0.6 kcal/mol)

ion formed	atom	proton affinity (kcal/mol)
CC(=[OH+])c1ccc2cc(C3CC3)oc2c1	O	216.2